## Vibrations of O=C(O)C[C@@H]1CCC=C1[C@@H]1CO1, C9H12O3, calculated (isolated molecules, harmonic)

Harmonic vibrations (cm^-1): 35, 64, 100, 154, 169, 175, 200, 270, 321, 397, 457, 468, 552, 582, 623, 706, 773, 788, 814, 832, 837, 870, 890, 904, 920, 948, 993, 1014, 1048, 1059, 1090, 1107, 1155, 1164, 1165, 1198, 1211, 1254, 1271, 1282, 1293, 1299, 1332, 1354, 1359, 1388, 1422, 1451, 1491, 1492, 1516, 1528, 1701, 1819, 3003, 3035, 3059, 3074, 3087, 3124, 3125, 3128, 3133, 3188, 3228, 3526
Zero-point energy: 5.456 eV
Entropy at 298.15 K (vibrations below 60 cm^-1 counted as 60): 432.9 J/(mol K)
Rotational constants (GHz): 1.160, 0.946, 0.633